**Bond dissociation enthalpies of C=COCC(=C)S (calculated, gas phase, 298.15 K, machine-learned potential, ±0.4 kcal/mol)**

bond  radicals formed                      bond dissociation enthalpy (kcal/mol)
C-O   vinyl radical, [CH]=C + C=C(S)C[O]   100.4
C-O   C=C[O] + [CH2]C(=C)S                 52.7
C-C   [CH2]OC=C + C=[C]S                   94.0
C-S   C=[C]COC=C + sulfanyl radical, [SH]  86.3
C-H   [CH]=COCC(=C)S + hydrogen atom, [H]  112.8
C-H   C=[C]OCC(=C)S + hydrogen atom, [H]   109.7
C-H   C=CO[CH]C(=C)S + hydrogen atom, [H]  85.6
C-H   [CH]=C(S)COC=C + hydrogen atom, [H]  111.8
S-H   C=COCC(=C)[S] + hydrogen atom, [H]   80.9